Calculated isomers (isolated molecules, 298.15 K, ±0.9 kJ/mol)

**C7H11NO2S**

isomer: relative enthalpy (kJ/mol)
- C#C[C@@H]1CC[C@H](S(N)(=O)=O)C1: 1.4
- C#C[C@@H]1CC[C@@H](S(N)(=O)=O)C1: 0.0

**C10H15F2NO**

- N#C[C@@H]1CCC[C@H](OCCC(F)F)C1: 2.3
- N#C[C@@H]1CCC[C@@H](OCCC(F)F)C1: 0.0